Geometry (computed, gas phase, Å, at the energy minimum)

O=C(O)CCl, C2H3ClO2:

Rotational constants (GHz): 10.602, 2.366, 1.958

8
O=C(O)CCl
O -1.17 1.23 -0.18
C -0.55 0.21 -0.19
O -1.01 -0.94 -0.72
C 0.83 -0.02 0.37
Cl 1.51 1.43 1.10
H -1.89 -0.76 -1.06
H 1.49 -0.35 -0.44
H 0.79 -0.81 1.12

O=C(O)COC(F)(F)F, C3H3F3O3:

Rotational constants (GHz): 3.561, 0.991, 0.924

12
O=C(O)COC(F)(F)F
O 1.58 -1.28 -0.05
C 1.24 -0.34 0.59
O 2.07 0.44 1.31
C -0.17 0.17 0.76
O -1.09 -0.59 -0.00
C -1.39 -0.08 -1.21
F -0.31 0.18 -1.94
F -2.14 -0.95 -1.85
F -2.07 1.07 -1.11
H 2.96 0.07 1.20
H -0.21 1.23 0.50
H -0.46 0.07 1.80

C#CCC(=O)OC(=O)CC, C7H8O3:

Rotational constants (GHz): 1.906, 1.028, 0.789

18
C#CCC(=O)OC(=O)CC
C -0.20 -1.06 2.47
C 0.81 -0.59 2.00
C 2.02 -0.02 1.42
C 1.78 1.27 0.66
O 2.52 2.20 0.68
O 0.59 1.37 -0.04
C 0.12 0.30 -0.76
O 0.82 -0.61 -1.10
C -1.33 0.48 -1.07
C -1.88 -0.64 -1.94
H -1.08 -1.47 2.89
H 2.74 0.22 2.20
H 2.48 -0.73 0.73
H -1.86 0.55 -0.12
H -1.45 1.46 -1.55
H -1.35 -0.69 -2.89
H -1.77 -1.60 -1.45
H -2.94 -0.47 -2.14

C#CCC(=O)OC(=O)CC(N)=O, C7H7NO4:

Rotational constants (GHz): 1.390, 0.691, 0.536

19
C#CCC(=O)OC(=O)CC(N)=O
C 0.75 3.27 2.23
C -0.03 2.57 1.63
C -0.97 1.73 0.91
C -0.37 1.02 -0.27
O 0.79 0.96 -0.57
O -1.37 0.44 -1.00
C -1.16 -0.68 -1.77
O -1.96 -0.94 -2.62
C 0.04 -1.55 -1.48
C 0.30 -1.78 0.00
N 1.52 -2.30 0.28
O -0.54 -1.57 0.86
H 1.43 3.88 2.75
H -1.83 2.31 0.56
H -1.37 0.94 1.55
H -0.17 -2.51 -1.95
H 0.91 -1.11 -1.95
H 2.26 -2.27 -0.40
H 1.77 -2.40 1.25

C#CCC(=O)OC(=O)CCF, C7H7FO3:

Rotational constants (GHz): 1.798, 0.798, 0.630

18
C#CCC(=O)OC(=O)CCF
C 2.00 1.34 -0.73
C 2.03 0.63 0.24
C 2.01 -0.25 1.40
C 1.25 -1.55 1.17
O 1.55 -2.59 1.66
O 0.19 -1.51 0.27
C -0.70 -0.48 0.34
O -0.82 0.23 1.30
C -1.56 -0.44 -0.90
C -2.23 0.90 -1.08
F -1.29 1.84 -1.46
H 1.96 1.98 -1.58
H 3.01 -0.54 1.70
H 1.53 0.26 2.24
H -2.31 -1.22 -0.80
H -0.95 -0.68 -1.76
H -2.68 1.24 -0.15
H -2.99 0.84 -1.86